Calculated positions (bohr) and forces (hartree/bohr, ±0.00018), distorted molecules. Atoms in the order of the SMILES, hydrogens last

## OCCc1ccc(Oc2ccccc2)s1

Energy above the relaxed shape: 0.0164 hartree

Positions:
O1 -3.929 -0.458 6.479
C2 -2.622 1.858 6.720
C3 -3.493 3.799 4.773
C4 -3.160 2.812 2.007
C5 -4.675 1.705 0.545
C6 -3.563 0.937 -1.788
C7 -1.078 1.572 -1.909
O8 0.499 1.243 -3.910
C9 2.285 -0.658 -3.756
C10 4.099 -0.662 -5.657
C11 5.937 -2.530 -5.671
C12 5.973 -4.382 -3.799
C13 4.146 -4.347 -1.916
C14 2.282 -2.490 -1.879
S15 -0.058 3.122 0.787
H16 -3.772 -0.993 4.750
H17 -0.580 1.573 6.550
H18 -3.016 2.545 8.618
H19 -2.531 5.590 5.120
H20 -5.515 4.114 5.007
H21 -6.633 1.401 1.032
H22 -4.536 -0.019 -3.302
H23 4.039 0.793 -7.087
H24 7.348 -2.539 -7.147
H25 7.409 -5.830 -3.813
H26 4.153 -5.777 -0.456
H27 0.856 -2.475 -0.421

Forces:
O1 -0.0004 -0.0008 -0.0001
C2 0.0008 0.0007 -0.0041
C3 -0.0089 -0.0128 -0.0229
C4 0.1003 0.0789 0.1159
C5 -0.0777 -0.0529 -0.0688
C6 0.0040 -0.0049 -0.0130
C7 -0.0014 -0.0018 -0.0029
O8 -0.0005 -0.0012 -0.0015
C9 -0.0003 0.0002 0.0001
C10 0.0000 -0.0001 0.0003
C11 -0.0002 -0.0003 0.0004
C12 -0.0006 0.0009 -0.0001
C13 0.0001 -0.0003 -0.0001
C14 0.0005 0.0002 -0.0007
S15 -0.0152 -0.0039 0.0014
H16 0.0001 -0.0002 0.0007
H17 0.0000 -0.0003 0.0001
H18 -0.0001 0.0004 -0.0001
H19 0.0012 -0.0013 -0.0056
H20 -0.0010 0.0011 0.0028
H21 -0.0013 -0.0016 -0.0018
H22 0.0004 0.0000 -0.0003
H23 0.0000 0.0001 -0.0001
H24 0.0001 0.0001 -0.0001
H25 0.0004 -0.0004 0.0000
H26 0.0000 0.0001 -0.0001
H27 -0.0004 0.0000 0.0004

## CC(=O)C[C@@H](Cl)c1ccc(C)cc1

Energy above the relaxed shape: 0.1327 hartree

Positions:
C1 0.621 0.580 5.744
C2 2.525 0.949 4.117
O3 2.944 3.869 3.721
C4 4.250 -0.278 2.609
C5 4.164 0.290 -0.212
Cl6 6.368 -1.755 -1.798
C7 1.548 -0.001 -1.279
C8 0.175 2.138 -1.949
C9 -2.303 1.919 -2.803
C10 -3.461 -0.434 -3.013
C11 -6.109 -0.676 -4.005
C12 -2.072 -2.571 -2.329
C13 0.395 -2.365 -1.471
H14 -0.324 2.097 6.750
H15 -0.742 -0.465 4.597
H16 1.452 -0.759 7.070
H17 6.187 -0.095 3.289
H18 3.617 -2.207 2.953
H19 4.841 2.200 -0.537
H20 1.038 3.984 -1.777
H21 -3.344 3.603 -3.312
H22 -7.200 1.025 -3.630
H23 -7.081 -2.273 -3.145
H24 -6.098 -0.977 -6.043
H25 -2.938 -4.419 -2.477
H26 1.450 -4.048 -0.983

Forces:
C1 -0.0629 -0.0595 0.0532
C2 0.0614 0.2927 -0.0531
O3 -0.0192 -0.1336 0.0176
C4 0.0273 -0.0734 -0.0186
C5 -0.0052 0.0055 -0.0042
Cl6 -0.0008 0.0004 0.0026
C7 -0.0006 -0.0002 0.0001
C8 -0.0001 0.0007 -0.0002
C9 0.0009 -0.0004 0.0001
C10 -0.0001 0.0001 0.0001
C11 0.0001 -0.0004 0.0003
C12 -0.0012 -0.0007 -0.0002
C13 0.0012 0.0002 0.0003
H14 0.0113 0.0064 -0.0094
H15 -0.0121 -0.0084 0.0077
H16 -0.0127 -0.0101 0.0127
H17 -0.0022 0.0012 0.0025
H18 0.0156 -0.0203 -0.0135
H19 -0.0005 -0.0006 0.0020
H20 -0.0001 -0.0003 0.0005
H21 -0.0001 0.0003 0.0000
H22 -0.0002 0.0004 0.0001
H23 0.0000 0.0000 0.0000
H24 0.0000 -0.0001 -0.0004
H25 0.0002 0.0002 0.0000
H26 0.0000 -0.0001 -0.0001

## COC(=O)C[C@@H](O)[C@H](O)Cl

Energy above the relaxed shape: 0.0116 hartree

Positions:
C1 -1.036 6.308 -0.607
O2 -1.657 3.989 0.631
C3 0.049 2.149 0.247
O4 1.867 2.392 -1.131
C5 -0.670 -0.179 1.553
C6 1.012 -2.482 0.947
O7 0.265 -4.391 2.699
C8 0.752 -3.365 -1.713
O9 -1.704 -4.161 -2.153
Cl10 3.001 -5.858 -2.165
H11 0.766 7.055 0.014
H12 -0.890 6.020 -2.634
H13 -2.604 7.554 -0.085
H14 -2.582 -0.718 1.172
H15 -0.502 0.182 3.567
H16 3.088 -1.916 1.234
H17 1.561 -5.795 2.396
H18 1.197 -1.826 -3.123
H19 -2.156 -5.172 -0.763

Forces:
C1 -0.0104 0.0062 0.0002
O2 0.0107 -0.0037 0.0024
C3 0.0023 0.0131 -0.0271
O4 -0.0046 0.0010 0.0090
C5 0.0148 -0.0295 0.0120
C6 0.0336 0.0323 0.0278
O7 0.0371 -0.0313 -0.0187
C8 -0.0134 0.0188 -0.0249
O9 0.0102 0.0109 -0.0237
Cl10 0.0039 -0.0057 -0.0036
H11 0.0011 -0.0003 0.0053
H12 -0.0042 0.0003 -0.0009
H13 0.0079 -0.0009 -0.0057
H14 -0.0138 0.0032 -0.0020
H15 -0.0022 -0.0017 0.0037
H16 -0.0288 -0.0083 -0.0017
H17 -0.0337 0.0307 0.0106
H18 -0.0026 -0.0201 0.0178
H19 -0.0080 -0.0150 0.0196

## COC[C@H]1C=C[C@H](P(C)C)C=C1

Energy above the relaxed shape: 0.0195 hartree

Positions:
C1 -4.900 -3.255 6.495
O2 -4.199 -2.039 4.234
C3 -1.877 -0.759 4.492
C4 -1.178 0.419 1.960
C5 1.101 2.079 2.268
C6 3.116 1.984 0.757
C7 3.291 0.281 -1.493
P8 3.362 2.350 -4.377
C9 0.076 3.451 -4.432
C10 3.206 -0.047 -6.889
C11 1.259 -1.673 -1.503
C12 -0.766 -1.588 0.000
H13 -3.505 -4.683 7.037
H14 -6.710 -4.162 6.171
H15 -5.089 -1.897 8.044
H16 -0.391 -2.078 5.085
H17 -2.037 0.716 5.941
H18 -2.801 1.584 1.406
H19 1.083 3.406 3.830
H20 4.695 3.247 1.087
H21 5.148 -0.634 -1.521
H22 -0.243 4.472 -6.192
H23 -0.298 5.015 -2.558
H24 -1.269 1.894 -4.296
H25 1.525 -1.228 -6.757
H26 4.884 -1.240 -6.815
H27 3.199 0.913 -8.710
H28 1.445 -3.219 -2.831
H29 -2.193 -3.049 -0.116

Forces:
C1 0.0008 0.0003 0.0000
O2 0.0001 0.0002 0.0002
C3 -0.0003 -0.0008 0.0000
C4 0.0002 0.0004 -0.0001
C5 0.0000 -0.0001 0.0003
C6 0.0010 0.0004 0.0002
C7 0.0001 -0.0003 -0.0001
P8 0.0001 0.0022 0.0024
C9 -0.0092 0.0420 0.0505
C10 -0.0010 0.0002 0.0000
C11 -0.0005 -0.0003 0.0000
C12 0.0001 -0.0001 0.0001
H13 -0.0002 0.0002 -0.0001
H14 -0.0005 -0.0004 -0.0002
H15 0.0000 0.0000 0.0000
H16 0.0000 0.0000 0.0001
H17 0.0000 0.0002 0.0001
H18 0.0000 0.0001 0.0000
H19 -0.0001 -0.0002 -0.0001
H20 -0.0004 -0.0003 0.0000
H21 -0.0001 0.0001 0.0001
H22 -0.0007 0.0027 0.0025
H23 0.0113 -0.0491 -0.0588
H24 -0.0008 0.0021 0.0030
H25 -0.0002 -0.0003 -0.0002
H26 -0.0001 0.0002 0.0003
H27 0.0000 0.0000 -0.0001
H28 0.0002 0.0001 0.0000
H29 0.0000 0.0001 -0.0001

## O=C(O)C/C=C\C=N\OC(F)(F)F

Energy above the relaxed shape: 0.0415 hartree

Positions:
O1 -0.079 5.645 5.264
C2 -1.761 4.355 4.456
O3 -3.920 3.926 5.732
C4 -1.801 3.044 1.925
C5 0.703 3.177 0.624
C6 1.745 1.366 -0.805
C7 0.601 -1.070 -1.312
N8 1.664 -2.438 -2.547
O9 0.361 -4.866 -2.960
C10 1.649 -6.537 -4.434
F11 0.213 -8.573 -4.592
F12 2.065 -5.654 -6.739
F13 3.859 -7.175 -3.444
H14 -3.784 4.842 7.306
H15 -2.470 1.123 2.216
H16 -3.255 3.997 0.806
H17 1.732 4.925 0.884
H18 3.567 1.683 -1.669
H19 -1.229 -1.587 -0.546

Forces:
O1 0.0003 0.0003 0.0000
C2 -0.0001 -0.0004 -0.0001
O3 -0.0001 0.0002 0.0006
C4 -0.0002 0.0005 0.0002
C5 0.0008 -0.0016 -0.0014
C6 0.0003 0.0159 0.0075
C7 -0.1548 0.1635 0.1631
N8 0.1636 -0.2124 -0.1908
O9 -0.0108 0.0172 0.0140
C10 0.0045 0.0130 0.0038
F11 0.0000 0.0011 0.0005
F12 0.0007 0.0001 -0.0013
F13 0.0011 -0.0005 -0.0002
H14 0.0000 -0.0003 -0.0005
H15 -0.0002 -0.0001 -0.0002
H16 0.0002 -0.0001 0.0001
H17 0.0000 -0.0003 -0.0001
H18 -0.0002 -0.0007 -0.0003
H19 -0.0052 0.0045 0.0051

## C=CO[C@@H](/C=C/CC(C)=O)C(=C)C

Energy above the relaxed shape: 0.3616 hartree

Positions:
C1 -4.397 -6.689 -2.036
C2 -4.397 -4.974 0.371
O3 -3.082 -3.420 0.968
C4 -2.097 -1.570 -0.929
C5 -1.651 1.159 -0.213
C6 0.183 2.341 -0.304
C7 0.450 5.267 0.659
C8 2.880 5.241 2.470
C9 3.109 7.750 3.784
O10 4.385 3.503 2.796
C11 0.427 -2.654 -1.744
C12 1.148 -2.948 -4.510
C13 2.197 -3.622 -0.076
H14 -5.300 -8.317 -2.003
H15 -3.322 -5.723 -3.538
H16 -5.097 -6.132 1.792
H17 -3.102 -1.462 -2.493
H18 -3.548 1.627 1.558
H19 1.976 1.873 -1.299
H20 -1.238 5.413 1.831
H21 0.697 6.270 -0.802
H22 1.424 8.584 5.009
H23 4.602 7.665 5.090
H24 3.426 9.208 2.387
H25 2.773 -3.498 -4.857
H26 -0.151 -1.873 -5.635
H27 1.279 -5.350 1.306
H28 2.414 -2.413 1.487
H29 3.916 -4.440 -0.612

Forces:
C1 0.0595 0.1742 0.0708
C2 -0.1787 -0.3462 -0.1937
O3 0.1942 0.3162 0.0805
C4 0.0951 -0.0205 0.0375
C5 -0.3189 -0.1856 0.1219
C6 0.2768 0.2266 -0.0294
C7 0.0071 -0.1705 0.1226
C8 -0.0196 0.0019 -0.0031
C9 -0.0339 0.0206 0.0254
O10 -0.0299 0.0260 -0.0116
C11 0.0070 -0.0177 -0.1627
C12 -0.1992 0.0862 0.1561
C13 -0.0232 -0.0740 0.1096
H14 -0.0454 -0.0681 -0.0031
H15 -0.0121 -0.0228 -0.0020
H16 -0.0239 -0.0109 0.0381
H17 -0.0665 -0.0113 -0.0673
H18 0.0525 -0.0002 -0.0591
H19 -0.0183 -0.0073 0.0059
H20 0.0023 0.0197 -0.0039
H21 0.0121 0.0878 -0.1059
H22 0.0243 -0.0295 -0.0315
H23 0.0254 0.0015 0.0130
H24 0.0043 0.0032 -0.0049
H25 0.1513 -0.0521 -0.0413
H26 0.0033 -0.0066 -0.0203
H27 0.0160 0.0356 -0.0407
H28 0.0159 0.0258 0.0197
H29 0.0224 -0.0020 -0.0205